**Bonds broken and formed, computed (gas phase, 298.15 K, bond dissociation enthalpies in kJ/mol, from a machine-learned potential, ±2 kJ/mol)**

O=C(O)c1cnoc1 + ammonia, N → Nc1cnoc1 + formic acid, O=CO: ΔH 65.2 kJ/mol
  broken: C-C in O=C(O)c1cnoc1 477.1, N-H in ammonia, N 448.6
  formed: C-N in Nc1cnoc1 448.9, C-H in formic acid, O=CO 411.6

CC(C)(Cl)C[N+](=O)[O-] + chlorine, ClCl → CC(C)(Cl)Cl + O=[N+]([O-])CCl: ΔH -55.3 kJ/mol
  broken: C-C in CC(C)(Cl)C[N+](=O)[O-] 359.0, Cl-Cl in chlorine, ClCl 242.0
  formed: C-Cl in CC(C)(Cl)Cl 333.4, C-Cl in O=[N+]([O-])CCl 322.9